# Geometry and vibrations, computed (gas phase, Å, at the energy minimum)

## CC(C)[C@@]1(Cl)NCS[C@@H]2NC[C@@H](O)CC[C@H]21, C11H21ClN2OS

Harmonic vibrations (cm^-1): 58, 91, 110, 118, 146, 171, 194, 205, 216, 254, 261, 285, 298, 309, 322, 339, 358, 362, 404, 407, 429, 449, 472, 524, 529, 549, 620, 626, 683, 698, 732, 737, 790, 807, 826, 886, 886, 917, 927, 939, 966, 977, 984, 1021, 1034, 1068, 1109, 1117, 1125, 1141, 1158, 1164, 1172, 1211, 1224, 1229, 1257, 1264, 1273, 1281, 1309, 1317, 1339, 1348, 1358, 1370, 1387, 1392, 1399, 1405, 1411, 1417, 1421, 1436, 1480, 1484, 1487, 1489, 1502, 1504, 1505, 1508, 1520, 1528, 3022, 3026, 3027, 3034, 3041, 3044, 3057, 3064, 3082, 3087, 3102, 3104, 3107, 3116, 3128, 3130, 3135, 3139, 3563, 3585, 3739
Zero-point energy: 851.5 kJ/mol
Entropy at 298.15 K (vibrations below 60 cm^-1 counted as 60): 521.9 J/(mol K)
Rotational constants (GHz): 0.610, 0.342, 0.295

37
C11H21ClN2OS
H -0.60 -0.69 1.31
H -2.04 3.23 -1.40
H -3.89 -0.49 -0.28
H -2.87 -0.52 1.17
C -0.33 -1.17 -0.74
N 0.69 -2.18 -0.78
C 2.16 -2.32 1.15
H 0.07 -2.95 1.10
Cl -1.29 1.71 1.99
C -1.00 1.08 0.22
C -2.86 -0.46 0.08
H 1.00 1.10 -1.83
H -0.70 4.30 -1.04
H -0.58 1.49 -2.52
H -1.73 3.73 0.27
C -1.26 3.44 -0.67
S -2.02 -1.92 -0.62
C 1.31 0.09 0.82
H 1.21 -1.08 2.62
C -0.32 2.25 -0.51
H -0.30 -0.64 -1.68
H 0.51 -2.80 -1.56
C 0.22 1.86 -1.88
H -2.85 1.53 -0.45
H 2.84 -0.59 2.16
C -0.15 -0.20 0.44
H 1.93 0.19 -0.07
H 1.19 -3.96 0.18
C 1.89 -0.96 1.77
H 2.84 -1.97 -0.60
H 1.34 1.05 1.34
H 2.48 -3.00 1.94
H 0.65 2.74 -2.36
O 3.24 -2.26 0.23
C 0.95 -2.93 0.45
H 0.51 2.56 0.12
N -2.22 0.74 -0.39

## CC(C)[C@@]1(Cl)NCS[C@H]2NC[C@@H](O)CC[C@@H]21, C11H21ClN2OS

Harmonic vibrations (cm^-1): 66, 70, 103, 111, 155, 167, 195, 215, 233, 250, 256, 276, 280, 292, 301, 320, 332, 351, 377, 400, 412, 429, 441, 449, 512, 546, 570, 607, 630, 681, 689, 750, 773, 827, 852, 883, 916, 937, 940, 953, 972, 985, 1009, 1028, 1062, 1079, 1088, 1122, 1135, 1136, 1151, 1164, 1177, 1212, 1220, 1239, 1259, 1265, 1273, 1289, 1307, 1318, 1328, 1333, 1349, 1354, 1366, 1377, 1388, 1402, 1409, 1418, 1421, 1449, 1484, 1489, 1490, 1495, 1500, 1503, 1509, 1511, 1523, 1531, 3006, 3014, 3014, 3030, 3033, 3042, 3049, 3068, 3070, 3071, 3085, 3089, 3108, 3117, 3120, 3121, 3129, 3131, 3561, 3578, 3842
Zero-point energy: 849.0 kJ/mol
Entropy at 298.15 K (vibrations below 60 cm^-1 counted as 60): 529.4 J/(mol K)
Rotational constants (GHz): 0.606, 0.338, 0.275

37
C11H21ClN2OS
H 1.60 -3.93 -2.71
C 1.71 -0.22 0.66
C -0.39 1.22 0.76
H 2.53 -3.16 -0.62
C 1.82 -2.33 -0.64
H -0.66 -1.55 -1.90
H -3.39 2.94 0.42
C 0.69 0.71 2.92
H 3.35 -1.36 0.35
C -2.52 2.60 0.99
O 0.88 -3.30 -2.66
N 2.49 -1.14 -0.13
H 2.28 0.71 0.73
C -1.77 1.55 0.17
H -2.90 2.18 1.92
C 1.38 -2.10 -2.08
C -2.63 0.29 0.03
C 0.34 0.07 0.04
H -1.06 1.69 2.59
H 1.42 0.70 -1.73
H -2.71 -0.23 0.98
C 0.46 0.24 -1.48
H 2.26 -1.75 -2.62
H -0.29 -0.80 0.24
H -1.60 1.97 -0.81
Cl 0.66 2.78 0.45
H 1.41 1.53 2.84
H -2.24 -0.40 -0.72
N -0.51 0.97 2.15
H -0.31 0.93 -1.84
H 0.40 0.58 3.96
H -1.90 3.46 1.21
H 0.96 -2.64 -0.02
S 1.49 -0.81 2.38
H 0.15 -0.88 -3.30
C 0.27 -1.08 -2.23
H -3.64 0.58 -0.29

## CC(C)[C@@]1(F)[C@@H](C(=O)O)CO[C@@H]1C(N)=O, C9H14FNO4

Harmonic vibrations (cm^-1): 58, 66, 75, 81, 102, 140, 156, 191, 232, 241, 250, 263, 283, 301, 318, 328, 367, 404, 440, 476, 521, 552, 583, 616, 644, 653, 706, 787, 801, 841, 853, 903, 939, 962, 979, 982, 1006, 1033, 1067, 1091, 1103, 1115, 1152, 1159, 1185, 1199, 1249, 1255, 1293, 1303, 1331, 1341, 1358, 1392, 1406, 1410, 1416, 1422, 1432, 1495, 1509, 1520, 1520, 1524, 1606, 1766, 1812, 3044, 3052, 3066, 3067, 3077, 3118, 3120, 3123, 3129, 3134, 3142, 3605, 3750, 3759
Zero-point energy: 620.5 kJ/mol
Entropy at 298.15 K (vibrations below 60 cm^-1 counted as 60): 514.5 J/(mol K)
Rotational constants (GHz): 0.883, 0.543, 0.449

29
C9H14FNO4
C 1.98 -1.68 0.07
H -1.25 -1.59 -2.29
O 2.49 -1.41 1.14
O 0.72 -1.10 -1.93
H 1.66 0.27 -0.70
C -0.63 -0.70 -2.20
H 1.71 1.37 1.19
H -2.14 -0.00 -0.77
N 2.15 -2.84 -0.59
H -0.64 -0.15 -3.14
C -0.14 0.26 1.47
H 0.25 2.33 0.89
C -1.54 0.48 2.03
H 0.71 1.91 2.53
C -0.83 1.61 -1.28
C -0.21 -0.43 0.11
C 0.68 1.54 1.50
H -1.47 0.81 3.07
C 1.10 -0.66 -0.64
C -1.09 0.15 -1.01
O -1.84 2.39 -0.85
O 0.14 2.05 -1.83
H -2.13 -0.44 2.01
H 0.37 -0.47 2.10
H 2.71 -3.56 -0.17
H -1.59 3.30 -1.06
H 1.69 -2.98 -1.47
H -2.08 1.25 1.47
F -0.76 -1.70 0.34

## CC(C)[C@@]1(F)[C@H](C(=O)O)CO[C@H]1C(N)=O, C9H14FNO4

Harmonic vibrations (cm^-1): 38, 62, 66, 104, 133, 147, 160, 194, 212, 223, 247, 272, 292, 302, 306, 350, 372, 444, 449, 491, 512, 544, 592, 600, 635, 652, 662, 686, 769, 810, 884, 924, 946, 968, 979, 1019, 1031, 1046, 1087, 1098, 1105, 1123, 1150, 1170, 1193, 1194, 1236, 1267, 1289, 1316, 1330, 1345, 1370, 1378, 1399, 1412, 1422, 1427, 1433, 1492, 1502, 1516, 1519, 1527, 1612, 1772, 1818, 3003, 3039, 3042, 3057, 3072, 3108, 3113, 3117, 3137, 3141, 3142, 3604, 3747, 3766
Zero-point energy: 620.3 kJ/mol
Entropy at 298.15 K (vibrations below 60 cm^-1 counted as 60): 512.1 J/(mol K)
Rotational constants (GHz): 0.941, 0.498, 0.423

29
C9H14FNO4
C -0.85 1.51 1.89
O 3.50 -0.52 -0.50
O -1.21 0.80 2.81
H -1.06 3.24 0.82
H -0.31 -2.97 0.32
H 0.56 -0.42 -1.74
C -0.94 -2.36 -0.32
H -2.94 -0.54 -0.73
H 3.04 -2.65 -1.18
H -1.93 -2.80 -0.37
H 2.44 1.60 -0.53
H 1.22 1.17 1.66
H -2.04 0.93 -0.36
O 0.46 2.00 -0.08
O 2.20 -2.18 -1.27
H -1.50 -0.97 1.20
F 1.03 -1.12 1.30
H -2.16 3.04 2.16
H 1.33 1.84 -1.91
C 1.15 -0.10 -0.88
H -0.51 -2.38 -1.33
C -1.94 -0.10 -0.70
C 0.32 -0.30 0.42
C 0.33 1.12 1.02
C 1.44 1.40 -0.92
C -1.05 -0.93 0.21
C 2.42 -0.92 -0.85
N -1.41 2.70 1.59
H -1.57 -0.08 -1.73

## CC(C)[C@@]1(F)C[C@@H](Cl)[C@@H](CCO)[C@@H](CCO)[C@@H]1F, C13H23ClF2O2

Harmonic vibrations (cm^-1): 37, 49, 56, 65, 76, 103, 123, 129, 150, 169, 198, 216, 221, 234, 248, 258, 264, 275, 286, 292, 310, 330, 342, 372, 406, 423, 441, 470, 483, 517, 536, 600, 635, 660, 782, 798, 810, 846, 865, 901, 912, 930, 939, 957, 977, 991, 1022, 1030, 1053, 1077, 1089, 1094, 1105, 1110, 1115, 1130, 1138, 1176, 1187, 1188, 1196, 1211, 1234, 1254, 1258, 1269, 1291, 1305, 1310, 1322, 1344, 1353, 1362, 1374, 1378, 1384, 1392, 1400, 1409, 1414, 1418, 1425, 1427, 1432, 1460, 1474, 1482, 1496, 1498, 1502, 1516, 1519, 1525, 1547, 3013, 3020, 3026, 3035, 3037, 3044, 3049, 3052, 3064, 3067, 3071, 3078, 3079, 3106, 3107, 3113, 3117, 3124, 3127, 3128, 3153, 3841, 3860
Zero-point energy: 931.2 kJ/mol
Entropy at 298.15 K (vibrations below 60 cm^-1 counted as 60): 606.6 J/(mol K)
Rotational constants (GHz): 0.447, 0.291, 0.225

41
C13H23ClF2O2
C -0.16 1.04 2.16
H 2.63 0.99 -3.66
H -0.92 -1.12 -2.72
H 0.24 0.57 -3.75
C -1.15 0.75 3.26
C -0.60 0.49 0.80
Cl -1.51 -3.17 -0.81
H 0.53 -1.41 -1.78
F 0.47 2.35 -0.23
C 0.47 2.60 -3.16
C 2.11 0.76 -2.73
H 1.32 0.54 -0.21
H -1.59 0.89 0.60
H 0.86 -2.00 3.71
C 0.32 0.98 -0.32
H 2.57 1.35 -1.94
C -0.43 -0.89 -1.78
O 0.11 -2.44 3.33
O -2.40 1.31 2.88
H 0.81 0.64 2.45
H -1.42 -1.35 1.50
C 0.63 -1.78 1.03
C -0.69 -1.05 0.74
H -0.79 1.20 4.19
H -0.57 2.89 -3.24
H 1.39 -1.09 1.40
H -0.31 -3.59 1.72
H -0.04 2.12 2.07
C -0.22 0.61 -1.70
C -1.28 -1.40 -0.62
C 0.63 1.11 -2.88
H 0.96 2.84 -4.11
F -1.49 1.19 -1.82
H 1.04 -2.21 0.11
H -2.28 -0.97 -0.69
H 1.41 -3.49 2.09
C 0.48 -2.91 2.03
H 2.27 -0.30 -2.52
H 0.94 3.20 -2.39
H -1.25 -0.33 3.43
H -3.05 1.09 3.55

## CC(C)[C@@]1(F)C[C@H](Cl)[C@H](CCO)[C@@H](CCO)[C@@H]1F, C13H23ClF2O2

Harmonic vibrations (cm^-1): 45, 55, 71, 88, 109, 118, 136, 149, 169, 180, 203, 217, 226, 237, 245, 256, 266, 294, 298, 308, 334, 357, 382, 402, 434, 455, 480, 488, 525, 551, 587, 612, 633, 650, 729, 776, 819, 840, 877, 900, 911, 912, 937, 963, 976, 979, 1004, 1022, 1055, 1063, 1070, 1090, 1103, 1110, 1127, 1129, 1140, 1160, 1181, 1203, 1210, 1235, 1241, 1250, 1252, 1282, 1295, 1311, 1321, 1337, 1354, 1362, 1373, 1376, 1382, 1400, 1404, 1407, 1411, 1413, 1416, 1424, 1428, 1432, 1447, 1467, 1478, 1493, 1498, 1507, 1517, 1523, 1526, 1537, 3014, 3015, 3036, 3038, 3039, 3043, 3045, 3051, 3064, 3065, 3074, 3078, 3082, 3094, 3105, 3112, 3115, 3121, 3126, 3132, 3146, 3734, 3841
Zero-point energy: 933.8 kJ/mol
Entropy at 298.15 K (vibrations below 60 cm^-1 counted as 60): 588.1 J/(mol K)
Rotational constants (GHz): 0.505, 0.304, 0.234

41
C13H23ClF2O2
H -1.83 1.09 -0.53
H 3.08 -0.51 0.71
C 2.11 -0.92 1.01
H 2.08 2.26 -1.73
H -4.22 -1.18 1.32
C 2.33 1.44 -1.05
H 0.99 -1.12 2.83
H 0.63 1.44 0.26
C -0.31 -1.03 0.40
H -3.39 0.29 0.85
H -2.06 0.42 -2.14
H -0.60 -0.37 1.22
C -1.37 -0.99 -0.68
F -0.26 -2.32 0.92
H 3.79 1.24 0.57
C -3.77 -1.46 -1.31
H -4.08 -0.44 -1.53
H -3.39 -1.91 -2.23
C -0.04 0.97 -1.67
H 1.80 1.50 2.17
C 1.75 -0.45 2.42
H -2.59 -0.89 1.90
H 1.33 -1.25 -0.95
F -0.96 -1.88 -1.68
C -1.40 0.41 -1.28
C -3.25 -0.77 1.04
O 2.63 2.81 0.99
C -2.73 -1.50 -0.20
H 2.25 -2.00 1.07
H 4.05 2.60 -0.50
H -2.55 -2.54 0.07
H -0.16 2.03 -1.91
H 2.63 -0.54 3.07
H 2.89 0.72 -1.65
Cl 0.53 0.25 -3.22
O 1.19 0.85 2.51
C 1.08 -0.63 -0.08
H 2.19 3.54 0.56
C 1.01 0.83 -0.56
H -4.66 -2.01 -1.01
C 3.28 2.02 0.01